Reaction energies, computed (isolated molecules, 298.15 K, ±0.6 kcal/mol)

reaction: type, heat of reaction (kcal/mol), Gibbs energy of reaction (kcal/mol)
CC(=O)CCC(C)C(N)=O + NO -> CC(CCC(C)C(N)=O)=NO + O: oxime formation, -11.0, -9.6
CC(=O)CCC(C)C(N)=O + C -> CC(C)=O + CCC(C)C(N)=O: exchange of groups with methane, 4.8, 0.8
CC(=O)CCC(C)C1CC1 + [H][H] -> CCCC(C)CCC(C)=O: opening of the three-membered ring with hydrogen, -34.4, -26.5
CC(=O)CCC(C)C1CC1 + C -> CC(C)=O + CCC(C)C1CC1: exchange of groups with methane, 3.7, 0.8
CC(=O)CCC(C)CO + ClCl -> CC(=O)CCC(C)(Cl)CO + Cl: chlorination of a saturated carbon, -33.4, -32.2
CC(=O)CCC(C)CO -> CC(=O)CCC(C)C=O + [H][H]: loss of hydrogen from the alcohol, 18.3, 8.6
CC(=O)CCC(C)OS(=O)(=O)O + C -> CC + CC(CCC=O)OS(=O)(=O)O: exchange of groups with methane, 10.5, 9.7
CC(=O)CCC(C)OS(=O)(=O)O + CN -> CN=C(C)CCC(C)OS(=O)(=O)O + O: imine formation with methylamine, -4.6, -3.1
CC(=O)CCC(C)S + C -> CC + CC(=O)CCCS: exchange of groups with methane, 5.0, 3.9
CC(=O)CCC(C)S + [H][H] -> CC(O)CCC(C)S: hydrogenation of the C=O bond, -12.4, -3.5
CC(=O)CCC(C)[N+](=O)[O-] + CO -> COC(C)(O)CCC(C)[N+](=O)[O-]: addition of methanol to the carbonyl group, -7.4, 6.2
CC(=O)CCC(C)[N+](=O)[O-] + ClCl -> CC(CCC(=O)CCl)[N+](=O)[O-] + Cl: chlorination of a saturated carbon, -24.9, -24.1